Calculated enthalpies of homolysis of C=CCN=CC=O (isolated molecules, 298.15 K, ±0.019 eV)

{"bond": "C-H", "radicals_formed": "[CH]=CCN=CC=O + [H] (hydrogen atom)", "enthalpy_of_homolysis_ev": 4.829}
{"bond": "C-H", "radicals_formed": "C=[C]CN=CC=O + [H] (hydrogen atom)", "enthalpy_of_homolysis_ev": 4.740}
{"bond": "C-H", "radicals_formed": "C=CCN=[C]C=O + [H] (hydrogen atom)", "enthalpy_of_homolysis_ev": 4.184}
{"bond": "C-H", "radicals_formed": "C=CCN=C[C]=O + [H] (hydrogen atom)", "enthalpy_of_homolysis_ev": 4.030}
{"bond": "C-C", "radicals_formed": "[CH]=C (vinyl radical) + [CH2]N=CC=O", "enthalpy_of_homolysis_ev": 3.648}
{"bond": "C-C", "radicals_formed": "[CH]=NCC=C + [CH]=O (formyl radical)", "enthalpy_of_homolysis_ev": 3.588}
{"bond": "C-H", "radicals_formed": "C=C[CH]N=CC=O + [H] (hydrogen atom)", "enthalpy_of_homolysis_ev": 3.155}
{"bond": "C-N", "radicals_formed": "[CH2]C=C (allyl radical) + [N]=CC=O", "enthalpy_of_homolysis_ev": 2.697}